Relaxed molecules, calculated positions (Å). Atoms in no particular order

C1: at (-0.267, 1.952, 1.983)
H2: at (-0.044, -3.503, -1.918)
C3: at (-1.584, -0.131, 3.457)
C4: at (1.834, -0.135, -1.930)
C5: at (0.487, -0.166, -2.280)
H6: at (-0.826, 0.966, -3.543)
H7: at (-1.226, -1.435, -2.549)
H8: at (-0.726, 2.622, 2.708)
C9: at (2.505, -1.302, -1.579)
C10: at (-0.255, 1.100, -2.622)
H11: at (2.361, 0.810, -1.929)
H12: at (-1.781, 2.402, -1.794)
C13: at (1.832, -2.517, -1.568)
H14: at (0.451, 1.912, -2.790)
C15: at (-0.180, -1.392, -2.272)
H16: at (-2.320, -0.138, 2.656)
C17: at (0.454, -0.802, 1.563)
O18: at (-0.460, 1.751, -0.346)
H19: at (1.369, -0.485, 1.066)
C20: at (-1.230, 1.500, -1.534)
H21: at (0.626, -1.771, 2.030)
C22: at (-1.166, 1.812, 0.794)
C23: at (0.485, -2.561, -1.917)
O24: at (-2.367, 1.713, 0.843)
H25: at (0.709, 2.335, 1.698)
H26: at (-1.495, -1.124, 3.894)
H27: at (-0.336, -0.898, 0.819)
H28: at (2.351, -3.424, -1.294)
H29: at (3.552, -1.260, -1.312)
H30: at (-1.900, 0.565, 4.231)
H31: at (-1.948, 0.708, -1.327)
P32: at (0.033, 0.372, 2.857)
O33: at (1.059, 0.525, 3.904)

Bonds of each atom but hydrogen, with their lengths:
C1: H8 1.089, C22 1.497, H25 1.087, P32 1.830
C3: H16 1.088, H26 1.089, H30 1.088, P32 1.797
C4: C5 1.392, C9 1.391, H11 1.082
C5: C4 1.392, C10 1.507, C15 1.396
C9: C4 1.391, C13 1.389, H29 1.081
C10: C5 1.507, H6 1.092, H14 1.089, C20 1.515
C13: C9 1.389, C23 1.392, H28 1.080
C15: C5 1.396, H7 1.083, C23 1.391
C17: H19 1.088, H21 1.089, H27 1.089, P32 1.797
O18: C20 1.438, C22 1.342
C20: C10 1.515, H12 1.088, O18 1.438, H31 1.089
C22: C1 1.497, O18 1.342, O24 1.206
C23: H2 1.080, C13 1.392, C15 1.391
O24: C22 1.206
P32: C1 1.830, C3 1.797, C17 1.797, O33 1.474
O33: P32 1.474

Double bonds: C22=O24, P32=O33
Aromatic bonds: C4:C5, C4:C9, C5:C15, C9:C13, C13:C23, C15:C23

SMILES: CP(C)(=O)CC(=O)OCCc1ccccc1

Atoms in the order of the SMILES: C17, P32, C3, O33, C1, C22, O24, O18, C20, C10, C5, C15, C23, C13, C9, C4

---

H1: at (0.850, -2.795, -1.361)
N2: at (0.374, -0.900, 1.172)
H3: at (0.310, -1.140, -1.310)
C4: at (-1.157, 0.678, 0.019)
C5: at (0.701, -2.043, 0.498)
S6: at (1.210, -3.401, 1.305)
C7: at (0.088, 2.590, -0.393)
C8: at (0.043, 0.321, 0.570)
H9: at (0.542, -0.947, 2.164)
H10: at (-2.016, 0.025, 0.030)
S11: at (1.217, 1.578, 0.396)
N12: at (0.567, -1.989, -0.839)
H13: at (-1.975, 2.458, -1.010)
C14: at (-1.130, 1.985, -0.537)
H15: at (0.374, 3.580, -0.704)

Bonds of each atom but hydrogen, with their lengths:
N2: C5 1.367, C8 1.401, H9 1.007
C4: C8 1.368, H10 1.079, C14 1.421
C5: N2 1.367, S6 1.660, N12 1.345
S6: C5 1.660
C7: S11 1.709, C14 1.368, H15 1.076
C8: N2 1.401, C4 1.368, S11 1.729
S11: C7 1.709, C8 1.729
N12: H1 1.001, H3 1.004, C5 1.345
C14: C4 1.421, C7 1.368, H13 1.078

Double bond: C5=S6
Aromatic bonds: C4:C8, C4:C14, C7:S11, C7:C14, C8:S11

SMILES: NC(=S)Nc1cccs1

Atoms in the order of the SMILES: N12, C5, S6, N2, C8, C4, C14, C7, S11